Conformers, calculated (gas phase, atoms numbered as in the SMILES, hydrogens last, ±0.004 eV):

COC(=O)[C@@]1(F)c2nncnc2[C@@]1(NN)OC:

conformer: shape | ΔE (eV)
1: C1-O2-C3-O4 4°; O2-C3-C5-F6 -150°; C12-C13-N14-N15 -175°; C13-N14-N15-H23 88°; C12-C13-O16-C17 -71° | 0.000
2: C1-O2-C3-O4 -1°; O2-C3-C5-F6 34°; C12-C13-N14-N15 -36°; C13-N14-N15-H23 149°; C12-C13-O16-C17 -64° | 0.013
3: C1-O2-C3-O4 -1°; O2-C3-C5-F6 36°; C12-C13-N14-N15 -175°; C13-N14-N15-H23 -27°; C12-C13-O16-C17 -70° | 0.022
4: C1-O2-C3-O4 3°; O2-C3-C5-F6 -152°; C12-C13-N14-N15 58°; C13-N14-N15-H23 -36°; C12-C13-O16-C17 180° | 0.033
5: C1-O2-C3-O4 1°; O2-C3-C5-F6 21°; C12-C13-N14-N15 59°; C13-N14-N15-H23 -36°; C12-C13-O16-C17 175° | 0.072

COC(=O)[C@@]1(F)c2nncnc2[C@]1(NN)OC:

1: C1-O2-C3-O4 0°; O2-C3-C5-F6 8°; C12-C13-N14-N15 -63°; C13-N14-N15-H23 39°; C12-C13-O16-C17 -172°; hydrogen bond N14-H···O4 2.15 Å | 0.000
2: C1-O2-C3-O4 4°; O2-C3-C5-F6 -139°; C12-C13-N14-N15 -177°; C13-N14-N15-H23 29°; C12-C13-O16-C17 70° | 0.015
3: C1-O2-C3-O4 0°; O2-C3-C5-F6 -166°; C12-C13-N14-N15 -64°; C13-N14-N15-H23 37°; C12-C13-O16-C17 -171° | 0.030
4: C1-O2-C3-O4 0°; O2-C3-C5-F6 53°; C12-C13-N14-N15 -75°; C13-N14-N15-H23 -34°; C12-C13-O16-C17 -27° | 0.068
5: C1-O2-C3-O4 1°; O2-C3-C5-F6 44°; C12-C13-N14-N15 -175°; C13-N14-N15-H23 29°; C12-C13-O16-C17 70° | 0.086

COC(=O)[C@@]1(N(C#N)[C@@H]2CCCCCO2)CC[C@@H]1C:

1: C1-O2-C3-O4 0°; O2-C3-C5-N6 162°; C3-C5-N6-C7 -71°; C5-N6-C9-C10 -140° | 0.000
2: C1-O2-C3-O4 -2°; O2-C3-C5-N6 18°; C3-C5-N6-C7 -75°; C5-N6-C9-C10 -149° | 0.033
3: C1-O2-C3-O4 -8°; O2-C3-C5-N6 -66°; C3-C5-N6-C7 89°; C5-N6-C9-C10 -158° | 0.123
4: C1-O2-C3-O4 -3°; O2-C3-C5-N6 -17°; C3-C5-N6-C7 -63°; C5-N6-C9-C10 -145° | 0.155
5: C1-O2-C3-O4 7°; O2-C3-C5-N6 101°; C3-C5-N6-C7 103°; C5-N6-C9-C10 -165° | 0.161

COC(=O)[C@@]1(N(C#N)[C@@H]2CCCCCO2)CC[C@H]1C:

1: C1-O2-C3-O4 0°; O2-C3-C5-N6 -25°; C3-C5-N6-C7 74°; C5-N6-C9-C10 -171° | 0.000
2: C1-O2-C3-O4 -2°; O2-C3-C5-N6 28°; C3-C5-N6-C7 -93°; C5-N6-C9-C10 -147° | 0.003
3: C1-O2-C3-O4 -1°; O2-C3-C5-N6 41°; C3-C5-N6-C7 -163°; C5-N6-C9-C10 -178° | 0.057
4: C1-O2-C3-O4 -2°; O2-C3-C5-N6 29°; C3-C5-N6-C7 -96°; C5-N6-C9-C10 -142° | 0.162
5: C1-O2-C3-O4 -5°; O2-C3-C5-N6 -38°; C3-C5-N6-C7 75°; C5-N6-C9-C10 -179° | 0.181

COC(=O)[C@@]1(N(C#N)[C@H]2CCCCCO2)CC[C@@H]1C:

1: C1-O2-C3-O4 1°; O2-C3-C5-N6 41°; C3-C5-N6-C7 -74°; C5-N6-C9-C10 170° | 0.000
2: C1-O2-C3-O4 -1°; O2-C3-C5-N6 160°; C3-C5-N6-C7 96°; C5-N6-C9-C10 -148° | 0.115
3: C1-O2-C3-O4 2°; O2-C3-C5-N6 138°; C3-C5-N6-C7 136°; C5-N6-C9-C10 -166° | 0.155
4: C1-O2-C3-O4 -1°; O2-C3-C5-N6 -178°; C3-C5-N6-C7 91°; C5-N6-C9-C10 120° | 0.239

COC(=O)[C@@]1(N(C#N)[C@H]2CCCCCO2)CC[C@H]1C:

1: C1-O2-C3-O4 1°; O2-C3-C5-N6 42°; C3-C5-N6-C7 -82°; C5-N6-C9-C10 167° | 0.000
2: C1-O2-C3-O4 1°; O2-C3-C5-N6 -164°; C3-C5-N6-C7 86°; C5-N6-C9-C10 143° | 0.108
3: C1-O2-C3-O4 1°; O2-C3-C5-N6 -163°; C3-C5-N6-C7 88°; C5-N6-C9-C10 146° | 0.218
4: C1-O2-C3-O4 1°; O2-C3-C5-N6 23°; C3-C5-N6-C7 83°; C5-N6-C9-C10 143° | 0.227